Molecules in contact, calculated (gas phase, best geometry found, against the relaxed molecules far apart, machine-learned potential, ±0.1 kcal/mol):

| pair | binding energy (kcal/mol) | closest contact |
| --- | --- | --- |
| C=NCCC with CC | 2.0 | H···H 2.54 Å |
| CCCC with O=CC=O | 2.5 | H···H 2.62 Å |
| C=CC[C@@H](C)N with CF | 3.2 | N···H 2.52 Å |
| CSC with C#N | 4.6 | S···H 2.50 Å |
| [C-]#[N+]CCN with c1ccccc1 | 4.9 | H···C 2.64 Å |
| FC(F)[P@@H]CS with F | 5.6 | S···H 2.24 Å |
| C=CC(=C)S with F | 5.9 | S···H 2.26 Å |
| S=CS with N | 6.5 | H···N 2.00 Å |